Geometry and vibrations of CC(C)/N=C/C=C/S, C6H11NS (calculated, isolated molecules, Å, at the energy minimum)

19
C6H11NS
H 1.5045 0.2503 0.4785
C -0.0839 0.0880 -1.5005
C -0.4075 -1.1971 -2.2471
C 0.1979 -0.1158 2.1841
C 0.4670 0.0345 0.7647
C 1.1749 -0.0017 3.0951
H 0.1537 -2.0357 -1.8378
H -0.1601 -1.0957 -3.3033
S 1.0308 -0.1519 4.8250
H -1.4700 -1.4199 -2.1559
H -0.6156 1.4055 -3.1250
C -0.8581 1.2659 -2.0718
H 0.9931 0.2910 -1.5861
H -0.2861 -0.3865 4.8504
H -0.8258 -0.3245 2.4677
H -0.6205 2.1834 -1.5355
H 2.1914 0.2061 2.7820
N -0.4574 -0.0797 -0.1042
H -1.9284 1.0837 -1.9802

Harmonic vibrations (cm^-1): 46, 98, 100, 166, 222, 242, 259, 280, 306, 331, 386, 480, 516, 554, 798, 814, 868, 934, 957, 959, 967, 987, 990, 1152, 1163, 1188, 1216, 1259, 1308, 1348, 1363, 1401, 1404, 1418, 1488, 1494, 1502, 1517, 1636, 1688, 2704, 2959, 2998, 3038, 3040, 3118, 3121, 3122, 3125, 3167, 3180
Zero-point energy: 415.0 kJ/mol
Entropy at 298.15 K (vibrations below 60 cm^-1 counted as 60): 410.8 J/(mol K)
Rotational constants (GHz): 6.691, 0.487, 0.472